## Calculated electron affinities of radicals (isolated molecules, 298.15 K, from a machine-learned potential, ±0.5 kcal/mol)

{"radical": "CCC1CCCC([N]C(C)=O)O1", "anion": "CCC1CCCC([N-]C(C)=O)O1", "electron_affinity_kcal_per_mol": 67.6}
{"radical": "[CH2]C(=O)NC1CCCC(CC)O1", "anion": "[CH2-]C(=O)NC1CCCC(CC)O1", "electron_affinity_kcal_per_mol": 37.2}
{"radical": "CCC1CCCC([O])O1", "anion": "CCC1CCCC([O-])O1", "electron_affinity_kcal_per_mol": 55.2}
{"radical": "[CH2]C(=O)OC1CCCC(CC)O1", "anion": "[CH2-]C(=O)OC1CCCC(CC)O1", "electron_affinity_kcal_per_mol": 44.0}